# Calculated conformers of CCO[C@@H]1CCC[C@@H]2S[C@H](NC)[C@@H](S[C@H]3CC[C@H](OCC)CC3)[C@H]21 (isolated molecules, atoms numbered as in the SMILES, hydrogens last, machine-learned potential, ±0.4 kJ/mol)

conformer	shape	relative energy (kJ/mol)
1	C1-C2-O3-C4 -179°; C2-O3-C4-C5 -82°; S9-C10-N11-C12 63°; C10-C13-S14-C15 -99°; C13-S14-C15-C16 -70°; O3 on C4 equatorial; S9 on C8 equatorial; C13 on C24 equatorial; S14 on C15 equatorial; O19 on C18 equatorial	0.00
2	C1-C2-O3-C4 178°; C2-O3-C4-C5 -83°; S9-C10-N11-C12 170°; C10-C13-S14-C15 -79°; C13-S14-C15-C16 163°	35.19